Isomers, computed (gas phase, 298.15 K, machine-learned potential, ±0.016 eV)

C8H10O2Si:

isomer	relative enthalpy (eV)
O=CCO[SiH2]c1ccccc1	0.000
COC(=O)c1ccc([SiH3])cc1	0.474
CC#C[SiH2]OCc1ccco1	1.605
O=C[C@@H]([SiH3])/C=C\c1ccco1	2.075

C14H17FO2:

isomer	relative enthalpy (eV)
CC(C)(C)CC(=O)/C=C(\O)c1ccc(F)cc1	0.000
CC(C)(C)CC(=O)/C=C(/O)c1ccc(F)cc1	0.616